## Bonds broken and formed, computed (isolated molecules, 298.15 K, bond dissociation enthalpies in kJ/mol, from a machine-learned potential, ±2 kJ/mol)

CC(C)c1cccc(NCC2CC2)c1 + hydrogen ([H][H]) -> propane (CCC) + c1ccc(NCC2CC2)cc1; broken C-C in CC(C)c1cccc(NCC2CC2)c1 420, H-H in hydrogen ([H][H]) 435; formed C-H in propane (CCC) 412, C-H in c1ccc(NCC2CC2)cc1 469; ΔH 855 - 881 = -26 kJ/mol

acetylcyclobutane (CC(=O)C1CCC1) + hydrogen chloride (Cl) -> chloromethane (CCl) + formylcyclobutane (O=CC1CCC1); broken C-C in acetylcyclobutane (CC(=O)C1CCC1) 353, Cl-H in hydrogen chloride (Cl) 431; formed C-Cl in chloromethane (CCl) 350, C-H in formylcyclobutane (O=CC1CCC1) 371; ΔH 784 - 721 = 63 kJ/mol

Nc1csc(C(=O)O)n1 + methane (C) -> Cc1nc(N)cs1 + formic acid (O=CO); broken C-C in Nc1csc(C(=O)O)n1 439, C-H in methane (C) 438; formed C-C in Cc1nc(N)cs1 438, C-H in formic acid (O=CO) 412; ΔH 877 - 850 = 27 kJ/mol